Distorted molecules, calculated forces (kcal/mol/Å, ±0.2) and positions (Å). Atoms in the order of the SMILES, hydrogens last

**[N-]=[N+]=NCC[SiH3]**

Energy above the relaxed shape: 3.2 kcal/mol

atom Fx Fy Fz x y z
N1 1.3 -6.3 -19.9 2.543 0.442 -2.353
N2 13.9 1.5 -38.3 2.248 0.566 -1.269
N3 -14.7 8.9 55.1 2.096 0.747 -0.095
C4 4.1 -43.3 8.5 0.678 0.761 0.324
C5 -16.7 34.2 16.4 -0.023 -0.597 0.005
Si6 10.6 -21.1 -18.4 -1.846 -0.561 0.582
H7 1.1 1.3 2.7 0.692 0.922 1.394
H8 -9.8 19.8 -12.9 0.158 1.567 -0.129
H9 2.9 -4.5 -8.4 -0.024 -0.766 -1.061
H10 6.2 -8.6 1.3 0.491 -1.392 0.518
H11 4.1 11.7 4.4 -2.469 -1.894 0.249
H12 -1.8 4.1 -0.8 -2.577 0.486 -0.140
H13 -1.1 2.3 10.3 -1.912 -0.325 2.012

**Clc1ccc(C2=C[C@@H]2c2ccco2)cc1**

Energy above the relaxed shape: 12.7 kcal/mol

atom Fx Fy Fz x y z
Cl1 -1.4 4.3 0.9 2.329 -4.942 0.050
C2 10.2 6.5 16.1 1.923 -3.263 0.223
C3 9.7 -87.4 -12.6 1.282 -2.599 -0.832
C4 -21.2 66.9 -33.3 0.945 -1.327 -0.689
C5 -18.9 48.4 -3.2 1.275 -0.605 0.440
C6 22.2 -104.4 -49.6 0.899 0.819 0.555
C7 -10.5 107.0 71.4 0.774 1.862 1.220
C8 -33.4 -3.4 10.9 0.262 1.914 -0.211
C9 15.2 13.1 4.6 -1.219 1.841 -0.463
C10 -30.7 -26.7 26.3 -1.975 2.382 -1.454
C11 46.7 14.2 -20.5 -3.364 1.986 -1.146
C12 -26.1 -13.8 38.2 -3.271 1.268 -0.033
O13 22.3 5.6 -21.5 -2.016 1.190 0.463
C14 24.3 -41.3 38.3 1.909 -1.213 1.466
C15 -24.9 16.2 -41.7 2.263 -2.579 1.403
H16 5.8 14.1 14.4 1.015 -3.198 -1.725
H17 1.5 -4.7 11.1 0.467 -0.803 -1.528
H18 -1.5 -26.2 -31.0 0.843 2.498 2.149
H19 5.4 0.6 -4.4 0.788 2.481 -0.960
H20 8.2 11.5 -15.1 -1.641 2.917 -2.296
H21 -17.0 2.8 -7.5 -4.217 2.202 -1.725
H22 2.3 1.2 -7.0 -4.014 0.814 0.611
H23 1.2 5.6 -0.8 2.121 -0.694 2.389
H24 10.6 -10.1 16.1 2.731 -3.074 2.207

**C=CC=C=C[SiH3]**

Energy above the relaxed shape: 42.8 kcal/mol

atom Fx Fy Fz x y z
C1 -3.5 -59.7 -46.0 -0.949 -0.149 -3.029
C2 -155.3 -20.4 18.9 -0.244 0.071 -1.917
C3 114.7 40.6 39.4 -1.030 0.070 -0.636
C4 17.9 5.6 50.1 -0.332 0.486 0.471
C5 -116.0 -13.0 -172.0 0.432 0.876 1.640
Si6 31.4 -34.1 100.2 1.266 -0.329 2.479
H7 -4.0 25.9 15.2 -0.443 -0.450 -3.978
H8 19.1 17.9 13.5 -1.988 -0.562 -3.061
H9 109.0 31.4 3.1 0.662 0.436 -1.957
H10 -32.8 -12.2 2.0 -2.020 -0.248 -0.605
H11 -0.2 54.0 17.9 0.204 1.847 1.880
H12 -7.0 -41.5 -23.2 1.103 -1.591 1.939
H13 6.1 0.0 -17.7 0.732 -0.380 3.922
H14 20.5 5.6 -1.4 2.669 -0.077 2.651

**COC[C@@H](Br)CS(C)(=O)=O**

Energy above the relaxed shape: 146.4 kcal/mol

atom Fx Fy Fz x y z
C1 -46.0 -48.7 -42.7 0.926 2.513 -2.385
O2 87.9 58.4 -17.1 0.134 1.363 -1.682
C3 -97.8 -20.7 -190.0 1.302 0.562 -0.976
C4 36.4 -194.9 -54.6 0.418 -0.363 -0.408
Br5 0.6 -3.7 -0.6 1.862 -1.743 0.303
C6 -120.8 106.6 106.5 -0.312 -0.056 0.699
S7 88.4 -124.8 -110.5 -1.738 -1.043 1.256
C8 -242.8 -199.8 -262.7 -0.920 -2.058 2.589
O9 -97.4 85.8 56.2 -2.532 -0.108 1.845
O10 32.3 53.4 97.5 -2.194 -1.887 0.047
H11 4.3 3.9 17.2 0.143 3.027 -2.968
H12 2.2 -7.5 -2.2 1.421 3.174 -1.676
H13 -12.3 9.0 50.6 1.566 2.103 -3.276
H14 5.7 7.2 45.9 1.797 0.193 -1.930
H15 71.0 77.9 79.8 1.717 1.192 -0.372
H16 34.2 70.6 46.7 -0.168 -1.210 -1.169
H17 40.5 -34.2 41.8 -1.049 0.814 0.161
H18 -15.4 -20.6 -84.6 0.117 0.358 1.827
H19 37.0 -23.7 8.4 -0.394 -2.596 1.845
H20 127.2 155.5 223.6 -0.558 -1.614 3.255
H21 64.8 50.4 -9.0 -1.886 -2.822 2.879

**O=C(O)c1cc(O)n[nH]1**

Energy above the relaxed shape: 91.7 kcal/mol

atom Fx Fy Fz x y z
O1 -3.6 -3.2 -4.0 1.528 1.663 1.657
C2 2.7 -9.1 5.4 1.161 0.540 1.411
O3 -0.7 1.4 -1.3 1.528 -0.538 2.118
C4 92.9 222.8 77.3 0.265 0.206 0.304
C5 50.9 -507.3 168.2 -0.315 -0.682 -0.277
C6 -123.0 77.8 -176.5 -1.047 -0.574 -1.258
O7 6.1 -8.3 9.5 -1.773 -1.388 -2.044
N8 -8.8 56.9 -22.7 -1.003 0.735 -1.462
N9 -2.3 77.1 -18.8 -0.194 1.192 -0.493
H10 -0.1 -0.1 -0.1 2.113 -0.220 2.818
H11 -13.3 86.7 -34.8 -0.123 -1.968 0.231
H12 1.7 1.6 1.9 -2.200 -0.840 -2.710
H13 -2.6 3.6 -4.2 0.017 2.170 -0.412

**C=C/C=N\C(=O)CC**

Energy above the relaxed shape: 217.3 kcal/mol

atom Fx Fy Fz x y z
C1 -341.9 145.9 81.1 -2.590 1.705 0.596
C2 257.6 -95.8 69.7 -1.511 1.303 0.358
C3 68.7 -241.8 -756.7 -0.548 0.983 1.669
N4 190.9 -72.1 -28.3 0.469 0.460 1.352
C5 -18.3 182.0 -33.8 1.119 0.107 0.109
O6 -30.5 -22.9 85.0 1.641 0.908 -0.753
C7 -14.8 -308.5 53.7 1.077 -1.160 -0.289
C8 -167.7 73.3 -17.2 1.763 -1.798 -1.536
H9 53.9 -21.7 41.5 -3.484 2.027 -0.154
H10 -10.2 -6.9 -49.5 -2.784 1.929 1.727
H11 39.5 -20.4 -76.8 -1.119 1.091 -0.532
H12 -207.7 310.3 671.0 -0.753 1.307 2.315
H13 -37.5 43.1 -40.7 1.675 -1.841 0.630
H14 62.2 58.8 -3.4 -0.028 -1.834 -0.160
H15 29.9 -48.2 13.4 1.183 -1.143 -2.334
H16 135.7 39.1 -7.4 2.668 -1.473 -1.574
H17 -9.6 -14.2 -1.6 1.672 -2.853 -1.593

**C#C[C@@H](C=C)OC(=O)C[Si](C)(C)C**

Energy above the relaxed shape: 48.5 kcal/mol

atom Fx Fy Fz x y z
C1 -130.5 -79.3 39.0 4.906 0.908 -0.436
C2 67.7 35.6 -18.2 3.886 0.255 -0.150
C3 -2.9 88.2 -74.9 2.675 -0.461 0.280
C4 -19.1 -23.1 76.2 2.318 -0.163 1.608
C5 -20.6 19.3 78.3 2.001 -1.184 2.405
O6 -18.6 -37.8 -6.6 1.590 0.135 -0.577
C7 -16.3 102.9 -41.0 0.599 -0.822 -0.915
O8 14.9 -71.1 28.8 0.579 -1.943 -0.602
C9 62.8 89.9 123.3 -0.525 -0.165 -1.759
Si10 30.1 1.9 12.2 -1.974 0.316 -0.557
C11 -10.1 67.2 -105.8 -2.757 -1.290 0.108
C12 26.5 -74.6 23.8 -1.258 1.363 0.897
C13 -41.2 -75.0 -15.4 -3.145 1.402 -1.540
H14 63.5 33.9 -20.7 5.769 1.312 -0.724
H15 9.2 -60.7 -3.5 2.663 -1.447 0.009
H16 6.5 5.6 -9.4 2.243 0.835 2.007
H17 13.9 -6.1 -58.0 1.704 -1.006 3.536
H18 4.2 -9.0 -9.2 1.965 -2.209 2.111
H19 -38.1 -82.5 -90.6 -0.833 -0.764 -2.458
H20 -8.3 -2.5 -1.6 -0.082 0.748 -2.174
H21 -7.9 -3.3 13.4 -3.168 -1.724 -0.817
H22 66.2 -58.4 38.8 -2.074 -1.911 0.474
H23 -51.9 8.1 43.1 -3.457 -0.996 0.785
H24 -2.1 7.7 6.3 -2.086 1.662 1.522
H25 10.5 30.2 -10.7 -0.688 2.173 0.545
H26 -46.5 26.2 -37.4 -0.469 0.753 1.590
H27 5.1 4.8 -3.3 -4.052 1.584 -0.948
H28 16.9 27.8 35.1 -3.518 0.783 -2.466
H29 15.8 34.1 -12.0 -2.719 2.294 -1.867

**O=C1OC[C@@H](C2CCC2)[C@@H]1CCl**

Energy above the relaxed shape: 33.3 kcal/mol

atom Fx Fy Fz x y z
O1 157.2 43.1 -140.4 3.280 0.684 -1.076
C2 -181.9 -56.3 110.1 2.480 0.390 -0.360
O3 -17.9 9.5 65.7 2.276 1.000 0.793
C4 -28.4 110.4 -111.9 1.143 0.379 1.592
C5 -4.2 16.6 10.5 0.284 -0.268 0.503
C6 25.0 10.0 36.4 -0.729 0.687 -0.107
C7 -38.9 39.4 -23.7 -1.679 0.083 -1.091
C8 -52.3 -80.5 37.8 -2.753 1.079 -0.506
C9 31.8 45.4 -16.1 -1.945 1.121 0.799
C10 32.7 -37.2 -54.6 1.303 -0.627 -0.522
C11 -57.2 5.9 -2.5 1.962 -2.013 -0.365
Cl12 6.1 12.2 2.8 0.769 -3.371 -0.646
H13 4.3 -14.8 0.1 0.668 1.246 2.078
H14 50.0 -79.1 83.1 1.558 -0.262 2.192
H15 -0.3 -8.1 -3.3 -0.254 -1.109 0.930
H16 -8.3 -10.2 2.9 -0.204 1.578 -0.512
H17 13.2 -9.6 -11.0 -1.551 0.303 -2.136
H18 -0.8 -1.9 3.8 -1.918 -0.961 -0.932
H19 21.3 6.5 -7.0 -3.781 0.639 -0.349
H20 12.7 31.6 -19.8 -2.953 1.989 -0.982
H21 -0.3 -32.1 -3.1 -1.880 2.148 1.272
H22 -9.1 2.0 3.5 -2.149 0.317 1.496
H23 2.4 5.1 28.1 0.959 -0.592 -1.600
H24 28.3 -0.1 -23.9 2.722 -2.199 -1.053
H25 14.6 -7.9 32.4 2.291 -2.140 0.621